Computed bond strengths of C=NOC(=O)Cc1ccc(N)cc1 (isolated molecules, 298.15 K, ±0.6 kcal/mol)

bond,radicals formed,bond dissociation enthalpy (kcal/mol)
N-O,C=[N] + Nc1ccc(CC([O])=O)cc1,48.6
C-O,C=N[O] + Nc1ccc(C[C]=O)cc1,71.4
C-C,C=NO[C]=O + [CH2]c1ccc(N)cc1,77.5
C-H,C=NOC(=O)[CH]c1ccc(N)cc1 + [H] (hydrogen atom),81.4
N-H,C=NOC(=O)Cc1ccc([NH])cc1 + [H] (hydrogen atom),90.5
C-C,[CH2]C(=O)ON=C + Nc1cc[c]cc1,99.2
C-N,C=NOC(=O)Cc1cc[c]cc1 + [NH2] (amino radical),104.2
C-H,[CH]=NOC(=O)Cc1ccc(N)cc1 + [H] (hydrogen atom),104.4
C-H,C=NOC(=O)Cc1[c]cc(N)cc1 + [H] (hydrogen atom),112.7
C-H,C=NOC(=O)Cc1c[c]c(N)cc1 + [H] (hydrogen atom),113.1